## Computed proton affinities of CC(=O)CCc1cccc(Cl)c1 (gas phase, 298.15 K, ±2 kJ/mol)

{"ion_formed": "CC(=[OH+])CCc1cccc(Cl)c1", "atom": "O", "proton_affinity_kj_per_mol": 849.0}